Conformers, computed (isolated molecules, atoms numbered as in the SMILES, hydrogens last, ±0.4 kJ/mol)

C[P@@](CO)[C@@](C)(CCO)n1nnc(C(=O)Oc2ccccc2)n1

conformer: shape, relative energy (kJ/mol)
1: C1-P2-C3-O4 38°; P2-C3-O4-H29 60°; C1-P2-C5-C6 87°; P2-C5-C7-C8 -171°; C5-C7-C8-O9 -176°; hydrogen bond O4-H···N11 2.00 Å, 0.00
2: C1-P2-C3-O4 28°; P2-C3-O4-H29 69°; C1-P2-C5-C6 80°; P2-C5-C7-C8 -54°; C5-C7-C8-O9 80°; hydrogen bond O4-H···N23 1.97 Å, 0.31
3: C1-P2-C3-O4 37°; P2-C3-O4-H29 61°; C1-P2-C5-C6 85°; P2-C5-C7-C8 -172°; C5-C7-C8-O9 77°; hydrogen bond O4-H···N11 1.99 Å, 2.55
4: C1-P2-C3-O4 33°; P2-C3-O4-H29 172°; C1-P2-C5-C6 55°; P2-C5-C7-C8 -59°; C5-C7-C8-O9 82°, 5.62
5: C1-P2-C3-O4 -172°; P2-C3-O4-H29 58°; C1-P2-C5-C6 85°; P2-C5-C7-C8 -62°; C5-C7-C8-O9 -78°, 7.44

C[P@@](CO)[C@](C)(CCO)n1nnc(C(=O)Oc2ccccc2)n1

1: C1-P2-C3-O4 170°; P2-C3-O4-H29 -88°; C1-P2-C5-C6 175°; P2-C5-C7-C8 172°; C5-C7-C8-O9 174°; hydrogen bond O4-H···N11 2.16 Å, 0.00
2: C1-P2-C3-O4 169°; P2-C3-O4-H29 -85°; C1-P2-C5-C6 176°; P2-C5-C7-C8 53°; C5-C7-C8-O9 73°; hydrogen bond O4-H···N23 2.10 Å, 1.74
3: C1-P2-C3-O4 -172°; P2-C3-O4-H29 -173°; C1-P2-C5-C6 -160°; P2-C5-C7-C8 60°; C5-C7-C8-O9 -81°, 5.12
4: C1-P2-C3-O4 -174°; P2-C3-O4-H29 -42°; C1-P2-C5-C6 58°; P2-C5-C7-C8 171°; C5-C7-C8-O9 68°; hydrogen bond O4-H···N11 2.00 Å; hydrogen bond O9-H···N23 2.27 Å, 6.24
5: C1-P2-C3-O4 -78°; P2-C3-O4-H29 -60°; C1-P2-C5-C6 179°; P2-C5-C7-C8 173°; C5-C7-C8-O9 174°, 6.41

C[P@@](CO)[C@]1(C)CCNCS1

1: C1-P2-C3-O4 46°; P2-C3-O4-H17 58°; C1-P2-C5-C6 -163°; P2 on C5 equatorial; C6 on C5 axial, 0.00
2: C1-P2-C3-O4 -173°; P2-C3-O4-H17 58°; C1-P2-C5-C6 -45°, 4.33
3: C1-P2-C3-O4 -82°; P2-C3-O4-H17 -56°; C1-P2-C5-C6 62°; P2 on C5 equatorial; C6 on C5 axial, 9.12
4: C1-P2-C3-O4 176°; P2-C3-O4-H17 -28°; C1-P2-C5-C6 65°, 10.73
5: C1-P2-C3-O4 31°; P2-C3-O4-H17 -178°; C1-P2-C5-C6 64°; P2 on C5 equatorial; C6 on C5 axial, 12.00